Proton affinities, calculated (gas phase, 298.15 K, machine-learned potential, ±0.02 eV):

OCc1cscc1S

ion formed       atom  proton affinity (eV)
[OH2+]Cc1cscc1S  O     8.518
OCc1cscc1[SH2+]  S     8.449

CNC(=O)C(N)Br

ion formed          atom  proton affinity (eV)
CNC(=[OH+])C(N)Br   O     9.220
CNC(=O)C([NH3+])Br  N     9.121